# Bond lengths and angles (calculated, isolated molecules, atoms numbered as in the SMILES, hydrogens last)

## CC(=O)Nc1cccc(NCC(F)(F)F)c1

bond	length (Å)
C1-C2	1.511
C2=O3	1.216
C2-N4	1.370
N4-C5	1.406
C5:C6	1.396
C6:C7	1.387
C7:C8	1.386
C8:C9	1.397
C9-N10	1.396
N10-C11	1.435
C11-C12	1.516
C12-F13	1.337
C12-F14	1.342
C12-F15	1.332
C9:C16	1.396
C16:C5	1.392

angle	value (degrees)
C1-C2-O3	122.2
C1-C2-N4	113.6
O3-C2-N4	124.2
C2-N4-C5	129.2
N4-C5-C6	117.0
N4-C5-C16	122.3
C6-C5-C16	120.7
C5-C6-C7	119.2
C6-C7-C8	120.8
C7-C8-C9	119.9
C8-C9-N10	118.4
C8-C9-C16	119.9
N10-C9-C16	121.6
C9-N10-C11	122.9

## CSC[SiH2]C(F)F

bond	length (Å)
C1-S2	1.800
S2-C3	1.802
C3-Si4	1.870
Si4-C5	1.908
C5-F6	1.374
C5-F7	1.370

angle	value (degrees)
C1-S2-C3	99.7
S2-C3-Si4	109.7
C3-Si4-C5	107.3
Si4-C5-F6	109.1
Si4-C5-F7	110.4
F6-C5-F7	106.9

## C/N=C(/CCl)C(=O)O

bond	length (Å)
C1-N2	1.453
N2=C3	1.268
C3-C4	1.499
C4-Cl5	1.789
C3-C6	1.510
C6=O7	1.201
C6-O8	1.345

angle	value (degrees)
C1-N2-C3	122.0
N2-C3-C4	118.5
N2-C3-C6	124.8
C4-C3-C6	116.7
C3-C4-Cl5	109.5
C3-C6-O7	125.3
C3-C6-O8	111.1
O7-C6-O8	123.6